Computed tautomers (gas phase, 298.15 K, machine-learned potential, ±2 kJ/mol):

tautomer A	tautomer B	ΔH (A to B) (kJ/mol)	ΔG (A to B) (kJ/mol)	B at equilibrium (%)
C=C(CC[Si](C)(CC=O)C1OCC1SC)C(C)(C)C	C=C(CC[Si](C)(C=CO)C1OCC1SC)C(C)(C)C	37.0	33.3	<1
NC(=O)c1nccc(Br)n1	N=C(O)c1nccc(Br)n1	46.7	49.3	<1
COC(=O)C1CCCC(C(C)=O)N1	C=C(O)C1CCCC(C(=O)OC)N1	38.3	40.6	<1
COC(=O)C1CCCC(C(C)=O)N1	COC(O)=C1CCCC(C(C)=O)N1	97.6	99.8	<1
COC(=O)C1CCCC(C(C)=O)N1	C=C(O)C1CCCC(=C(O)OC)N1	144.3	144.1	<1
COC(=O)C1CCCC(C(C)=O)N1	COC(=O)C1CCCC(=C(C)O)N1	23.3	23.5	<1